Computed conformers of CO[C@]1(C=O)S[C@H](S(=O)(=O)N[Si](C)(C)CCCO)[C@@H](Cl)NC[C@H]1C (gas phase, atoms numbered as in the SMILES, hydrogens last, from a machine-learned potential, ±0.1 kcal/mol)

| conformer | shape | relative energy (kcal/mol) |
| --- | --- | --- |
| 1 | C1-O2-C3-C4 180°; O2-C3-C4-O5 157°; S6-C7-S8-O9 -89°; C7-S8-N11-Si12 -111°; S8-N11-Si12-C13 -60° | 0.00 |
| 2 | C1-O2-C3-C4 71°; O2-C3-C4-O5 160°; S6-C7-S8-O9 -176°; C7-S8-N11-Si12 98°; S8-N11-Si12-C13 71°; hydrogen bond N11-H···O18 2.07 Å | 3.85 |
| 3 | C1-O2-C3-C4 54°; O2-C3-C4-O5 4°; S6-C7-S8-O9 141°; C7-S8-N11-Si12 95°; S8-N11-Si12-C13 -176°; hydrogen bond N11-H···O2 2.25 Å | 4.53 |
| 4 | C1-O2-C3-C4 72°; O2-C3-C4-O5 -171°; S6-C7-S8-O9 49°; C7-S8-N11-Si12 120°; S8-N11-Si12-C13 -60° | 6.93 |